# Reaction energies, calculated (gas phase, 298.15 K, ±4 kJ/mol)

reaction: type | reaction enthalpy (kJ/mol) | Gibbs energy of reaction (kJ/mol) | log10 K
- Sc1cncc(-c2ccccc2)c1 + O[N+](=O)[O-] (nitric acid) = O=[N+]([O-])c1ccccc1-c1cncc(S)c1 + O (water): nitration of the aromatic ring with nitric acid | -107 | -100 | 17.5
- Sc1cncc(Cc2ccccc2)c1 + O[N+](=O)[O-] (nitric acid) = O=[N+]([O-])c1ncc(Cc2ccccc2)cc1S + O (water): nitration of the aromatic ring with nitric acid | -113 | -104 | 18.3